Calculated positions (Å) and forces (eV/Å, ±0.009), distorted molecules. Atoms in the order of the SMILES, hydrogens last

## COc1ccc([C@@H]2O[C@@H]2Cl)cc1

Energy above the relaxed shape: 1.20 eV

atom x y z Fx Fy Fz
C1 -2.85 1.88 1.41 0.35 5.97 -1.63
O2 -2.20 2.02 0.12 0.20 -0.76 1.02
C3 -1.19 1.12 -0.11 -3.16 -1.49 4.71
C4 -0.94 0.02 0.85 1.80 1.87 -3.53
C5 0.10 -0.81 0.54 0.80 -1.01 0.42
C6 0.79 -0.67 -0.69 1.79 -2.75 1.37
C7 1.93 -1.67 -1.04 -2.17 0.94 -1.29
O8 2.10 -2.81 -0.16 -0.20 -0.24 -0.62
C9 3.10 -1.84 -0.28 0.86 -0.23 2.07
Cl10 3.38 -1.01 1.22 0.13 0.73 0.53
C11 0.49 0.30 -1.55 -1.29 1.01 -1.91
C12 -0.61 1.18 -1.27 3.69 -0.54 -3.15
H13 -3.43 1.06 1.47 -1.38 -3.13 0.42
H14 -3.58 2.77 1.35 0.99 -1.40 0.35
H15 -2.17 2.13 2.22 0.02 -0.65 0.05
H16 -1.38 -0.01 1.78 -1.24 -0.09 1.97
H17 0.46 -1.61 1.24 -0.62 0.80 -0.69
H18 2.07 -1.92 -2.11 -0.50 0.28 0.61
H19 4.05 -2.15 -0.63 0.65 -0.37 -0.81
H20 0.97 0.26 -2.54 -0.25 0.52 0.50
H21 -0.81 1.95 -1.97 -0.45 0.55 -0.41

## C#CC/C=C/C=N/c1ccc(F)cc1

Energy above the relaxed shape: 0.64 eV

atom x y z Fx Fy Fz
C1 -4.66 -3.16 -1.73 -0.08 0.02 -0.05
C2 -3.67 -3.28 -1.05 -0.04 -0.14 0.07
C3 -2.45 -3.41 -0.25 0.70 0.61 -1.29
C4 -1.45 -2.26 -0.62 -2.19 -0.77 10.40
C5 -0.99 -1.50 0.47 -0.22 -0.84 -3.10
C6 -0.05 -0.43 0.18 -0.04 0.00 0.17
N7 0.42 0.30 1.11 0.07 0.08 0.05
C8 1.28 1.36 0.76 -0.03 -0.02 0.01
C9 1.05 2.18 -0.35 0.04 0.04 -0.01
C10 1.92 3.23 -0.64 -0.02 -0.02 0.01
C11 3.02 3.43 0.18 -0.01 0.00 -0.01
F12 3.86 4.44 -0.10 0.01 0.01 0.00
C13 3.26 2.64 1.29 -0.04 -0.04 0.01
C14 2.38 1.61 1.58 0.05 0.06 -0.02
H15 -5.53 -3.05 -2.32 0.03 0.01 0.01
H16 -1.97 -4.36 -0.49 -0.06 -0.07 0.02
H17 -2.71 -3.44 0.81 0.25 0.33 -0.05
H18 -1.19 -2.12 -1.53 1.73 0.99 -6.08
H19 -1.27 -1.63 1.50 -0.15 -0.23 -0.19
H20 0.23 -0.29 -0.87 0.00 0.01 0.02
H21 0.18 2.03 -0.96 -0.01 0.00 0.00
H22 1.75 3.89 -1.48 0.00 0.00 0.00
H23 4.12 2.84 1.91 0.02 0.01 0.01
H24 2.53 0.99 2.45 0.00 -0.02 0.02